Conformers, computed (isolated molecules, atoms numbered as in the SMILES, hydrogens last, ±0.4 kJ/mol):

CC(=O)OC[C@@H](C)OC(=O)CF:

| conformer | shape | ΔE (kJ/mol) |
| --- | --- | --- |
| 1 | C1-C2-O4-C5 173°; C2-O4-C5-C6 -78°; O4-C5-C6-C7 -178°; C5-C6-O8-C9 95°; C6-O8-C9-O10 2° | 0.00 |
| 2 | C1-C2-O4-C5 -179°; C2-O4-C5-C6 -95°; O4-C5-C6-C7 -54°; C5-C6-O8-C9 76°; C6-O8-C9-O10 8° | 0.44 |
| 3 | C1-C2-O4-C5 180°; C2-O4-C5-C6 -82°; O4-C5-C6-C7 174°; C5-C6-O8-C9 155°; C6-O8-C9-O10 0° | 5.41 |
| 4 | C1-C2-O4-C5 180°; C2-O4-C5-C6 100°; O4-C5-C6-C7 -58°; C5-C6-O8-C9 78°; C6-O8-C9-O10 1° | 6.22 |
| 5 | C1-C2-O4-C5 179°; C2-O4-C5-C6 179°; O4-C5-C6-C7 -54°; C5-C6-O8-C9 154°; C6-O8-C9-O10 -1° | 7.44 |

CC(=O)OC[C@@H](C)OC(=O)CS:

| conformer | shape | ΔE (kJ/mol) |
| --- | --- | --- |
| 1 | C1-C2-O4-C5 173°; C2-O4-C5-C6 -78°; O4-C5-C6-C7 -176°; C5-C6-O8-C9 95°; C6-O8-C9-O10 2° | 0.00 |
| 2 | C1-C2-O4-C5 178°; C2-O4-C5-C6 -100°; O4-C5-C6-C7 -58°; C5-C6-O8-C9 140°; C6-O8-C9-O10 7° | 2.67 |
| 3 | C1-C2-O4-C5 179°; C2-O4-C5-C6 101°; O4-C5-C6-C7 -55°; C5-C6-O8-C9 78°; C6-O8-C9-O10 5° | 5.23 |
| 4 | C1-C2-O4-C5 179°; C2-O4-C5-C6 -82°; O4-C5-C6-C7 176°; C5-C6-O8-C9 156°; C6-O8-C9-O10 0° | 5.33 |
| 5 | C1-C2-O4-C5 180°; C2-O4-C5-C6 100°; O4-C5-C6-C7 -56°; C5-C6-O8-C9 80°; C6-O8-C9-O10 -1° | 7.06 |

CC(=O)OC[C@@H](C)OC(=O)CS(C)(=O)=O:

| conformer | shape | ΔE (kJ/mol) |
| --- | --- | --- |
| 1 | C1-C2-O4-C5 175°; C2-O4-C5-C6 -118°; O4-C5-C6-C7 -59°; C5-C6-O8-C9 74°; C6-O8-C9-O10 0° | 0.00 |
| 2 | C1-C2-O4-C5 -177°; C2-O4-C5-C6 110°; O4-C5-C6-C7 171°; C5-C6-O8-C9 149°; C6-O8-C9-O10 2° | 2.19 |
| 3 | C1-C2-O4-C5 -175°; C2-O4-C5-C6 106°; O4-C5-C6-C7 176°; C5-C6-O8-C9 153°; C6-O8-C9-O10 5° | 4.24 |
| 4 | C1-C2-O4-C5 175°; C2-O4-C5-C6 -79°; O4-C5-C6-C7 -177°; C5-C6-O8-C9 150°; C6-O8-C9-O10 9° | 4.40 |
| 5 | C1-C2-O4-C5 174°; C2-O4-C5-C6 -76°; O4-C5-C6-C7 176°; C5-C6-O8-C9 88°; C6-O8-C9-O10 7° | 4.98 |

CC(=O)OC[C@@H](C)OC(=O)C[SiH3]:

| conformer | shape | ΔE (kJ/mol) |
| --- | --- | --- |
| 1 | C1-C2-O4-C5 172°; C2-O4-C5-C6 -80°; O4-C5-C6-C7 -177°; C5-C6-O8-C9 93°; C6-O8-C9-O10 9° | 0.00 |
| 2 | C1-C2-O4-C5 173°; C2-O4-C5-C6 -77°; O4-C5-C6-C7 -179°; C5-C6-O8-C9 95°; C6-O8-C9-O10 0° | 3.15 |
| 3 | C1-C2-O4-C5 -178°; C2-O4-C5-C6 107°; O4-C5-C6-C7 175°; C5-C6-O8-C9 155°; C6-O8-C9-O10 2° | 8.21 |
| 4 | C1-C2-O4-C5 178°; C2-O4-C5-C6 101°; O4-C5-C6-C7 -60°; C5-C6-O8-C9 77°; C6-O8-C9-O10 2° | 8.64 |
| 5 | C1-C2-O4-C5 179°; C2-O4-C5-C6 -180°; O4-C5-C6-C7 64°; C5-C6-O8-C9 156°; C6-O8-C9-O10 -2° | 10.77 |

CC(C)CC(=O)O[C@@H](C)CC(=O)O:

| conformer | shape | ΔE (kJ/mol) |
| --- | --- | --- |
| 1 | C1-C2-C4-C5 -57°; C2-C4-C5-O6 114°; C4-C5-O7-C8 174°; C5-O7-C8-C9 85°; O7-C8-C10-C11 65° | 0.00 |
| 2 | C1-C2-C4-C5 67°; C2-C4-C5-O6 15°; C4-C5-O7-C8 179°; C5-O7-C8-C9 82°; O7-C8-C10-C11 65° | 1.83 |
| 3 | C1-C2-C4-C5 178°; C2-C4-C5-O6 110°; C4-C5-O7-C8 179°; C5-O7-C8-C9 159°; O7-C8-C10-C11 174° | 3.03 |
| 4 | C1-C2-C4-C5 -179°; C2-C4-C5-O6 -110°; C4-C5-O7-C8 -176°; C5-O7-C8-C9 82°; O7-C8-C10-C11 171° | 4.67 |
| 5 | C1-C2-C4-C5 -58°; C2-C4-C5-O6 112°; C4-C5-O7-C8 179°; C5-O7-C8-C9 81°; O7-C8-C10-C11 170° | 5.16 |

CC(C)CC(=O)O[C@@H](C)CS(C)(=O)=O:

| conformer | shape | ΔE (kJ/mol) |
| --- | --- | --- |
| 1 | C1-C2-C4-C5 171°; C2-C4-C5-O6 -24°; C4-C5-O7-C8 179°; C5-O7-C8-C9 162°; O7-C8-C10-S11 152° | 0.00 |
| 2 | C1-C2-C4-C5 65°; C2-C4-C5-O6 59°; C4-C5-O7-C8 176°; C5-O7-C8-C9 82°; O7-C8-C10-S11 64° | 0.44 |
| 3 | C1-C2-C4-C5 178°; C2-C4-C5-O6 106°; C4-C5-O7-C8 178°; C5-O7-C8-C9 161°; O7-C8-C10-S11 152° | 0.74 |
| 4 | C1-C2-C4-C5 -65°; C2-C4-C5-O6 68°; C4-C5-O7-C8 178°; C5-O7-C8-C9 80°; O7-C8-C10-S11 63° | 5.56 |
| 5 | C1-C2-C4-C5 -58°; C2-C4-C5-O6 113°; C4-C5-O7-C8 -180°; C5-O7-C8-C9 160°; O7-C8-C10-S11 179° | 7.93 |